Electron affinities of radicals, calculated (isolated molecules, 298.15 K, machine-learned potential, ±2 kJ/mol):

radical	anion	electron affinity (kJ/mol)
[C]#CC1(Cl)CNOC1	[C-]#CC1(Cl)CNOC1	359.4
C#CC1(Cl)C[N]OC1	C#CC1(Cl)C[N-]OC1	99.2
[C]#CC1(F)CC1CO	[C-]#CC1(F)CC1CO	344.3
C#CC1(F)CC1C[O]	C#CC1(F)CC1C[O-]	210.2
[C]#CC1(NC)CCC1	[C-]#CC1(NC)CCC1	294.6
C#CC1([N]C)CCC1	C#CC1([N-]C)CCC1	104.3
[C]#CC1(O)CCCC1	[C-]#CC1(O)CCCC1	313.7
C#CC1([O])CCCC1	C#CC1([O-])CCCC1	219.9
[C]#CC1(O)CCCCC1	[C-]#CC1(O)CCCCC1	318.9
C#CC1([O])CCCCC1	C#CC1([O-])CCCCC1	224.9
[C]#CC12CCC1NCN2	[C-]#CC12CCC1NCN2	301.4
C#CC12CCC1[N]CN2	C#CC12CCC1[N-]CN2	123.8
C#CC12CCC1NC[N]2	C#CC12CCC1NC[N-]2	129.2
[C]#CC1CC(OC)CS1	[C-]#CC1CC(OC)CS1	306.8
[C]#CC1CC1(N)OCC	[C-]#CC1CC1(N)OCC	297.5
C#CC1CC1([NH])OCC	C#CC1CC1([NH-])OCC	134.8